Bond strengths of N#CCCC(=O)C=CO (calculated, isolated molecules, 298.15 K, some bonds left out, machine-learned potential, ±0.02 eV):

| bond | radicals formed | bond dissociation enthalpy (eV) |
| --- | --- | --- |
| C-C | [C]#N + [CH2]CC(=O)C=CO | 5.230 |
| C-C | [CH2]C#N + [CH2]C(=O)C=CO | 3.347 |
| C-C | [CH2]CC#N + O=[C]C=CO | 3.868 |
| C-C | N#CCC[C]=O + [CH]=CO | 4.717 |
| C-O | [CH]=CC(=O)CCC#N + [OH] | 5.167 |
| C-H | N#C[CH]CC(=O)C=CO + [H] | 4.050 |
| C-H | N#CC[CH]C(=O)C=CO + [H] | 4.048 |
| C-H | N#CCCC(=O)[C]=CO + [H] | 5.058 |
| O-H | N#CCCC(=O)C=C[O] + [H] | 4.126 |